# Bond lengths and angles of C=CO[C@H](/C=C\CC)SC, calculated (isolated molecules, atoms numbered as in the SMILES, hydrogens last)

bond	length (Å)
C1=C2	1.334
C2-O3	1.359
O3-C4	1.426
C4-C5	1.497
C5=C6	1.334
C6-C7	1.497
C7-C8	1.527
C4-S9	1.801
S9-C10	1.802
C1-H11	1.078
C1-H12	1.078
C2-H13	1.081
C4-H14	1.092
C5-H15	1.083
C6-H16	1.085
C7-H17	1.093
C7-H18	1.090
C8-H19	1.090
C8-H20	1.090
C8-H21	1.089
C10-H22	1.087
C10-H23	1.088
C10-H24	1.086

angle	value (degrees)
C1-C2-O3	128.4
C2-O3-C4	116.2
O3-C4-C5	111.0
O3-C4-S9	108.1
C5-C4-S9	108.5
C4-C5-C6	125.7
C5-C6-C7	127.0
C6-C7-C8	111.7
C4-S9-C10	98.7